Calculated proton affinities (gas phase, 298.15 K, machine-learned potential, ±0.02 eV)

C#CNC(=O)NOC(F)(F)F

ion formed: atom | proton affinity (eV)
- C#CNC(=[OH+])NOC(F)(F)F: O | 8.569

COC(CCN)=NCC=O

- COC(CCN)=[NH+]CC=O: N | 10.316
- COC(CC[NH3+])=NCC=O: N | 10.144